## Bonds broken and formed, calculated (isolated molecules, 298.15 K, bond dissociation enthalpies in kcal/mol, from a machine-learned potential, ±0.4 kcal/mol)

BCC + chlorine, ClCl -> chloromethane, CCl + BCCl; broken C-C in BCC 80.1, Cl-Cl in chlorine, ClCl 57.8; formed C-Cl in chloromethane, CCl 83.6, C-Cl in BCCl 75.9; ΔH 137.9 - 159.5 = -21.6 kcal/mol